**Calculated conformers (gas phase, atoms numbered as in the SMILES, hydrogens last, from a machine-learned potential, ±0.1 kcal/mol)**

Cc1nnoc1[C@@H](N/C=N/OP(C)C)NC(=O)CC(C)C:

conformer	shape	relative energy (kcal/mol)
1	O5-C6-C7-N8 -55°; C6-C7-N8-C9 -67°; C7-N8-C9-N10 12°; C9-N10-O11-P12 -172°; N10-O11-P12-C13 49°	0.00
2	O5-C6-C7-N8 -164°; C6-C7-N8-C9 73°; C7-N8-C9-N10 -12°; C9-N10-O11-P12 -168°; N10-O11-P12-C13 86°	0.54
3	O5-C6-C7-N8 -47°; C6-C7-N8-C9 -173°; C7-N8-C9-N10 4°; C9-N10-O11-P12 159°; N10-O11-P12-C13 81°	0.60
4	O5-C6-C7-N8 -48°; C6-C7-N8-C9 -83°; C7-N8-C9-N10 -12°; C9-N10-O11-P12 -177°; N10-O11-P12-C13 51°	0.94
5	O5-C6-C7-N8 -30°; C6-C7-N8-C9 71°; C7-N8-C9-N10 14°; C9-N10-O11-P12 164°; N10-O11-P12-C13 -84°; hydrogen bond N15-H···N10 2.12 Å	1.46

Cc1nnoc1[C@@H](N/C=N\OP(C)C)NC(=O)CC(C)C:

conformer	shape	relative energy (kcal/mol)
1	O5-C6-C7-N8 29°; C6-C7-N8-C9 60°; C7-N8-C9-N10 4°; C9-N10-O11-P12 -160°; N10-O11-P12-C13 53°; hydrogen bond N15-H···O11 2.08 Å	0.00
2	O5-C6-C7-N8 -51°; C6-C7-N8-C9 -170°; C7-N8-C9-N10 -159°; C9-N10-O11-P12 179°; N10-O11-P12-C13 -176°	0.02
3	O5-C6-C7-N8 -49°; C6-C7-N8-C9 -170°; C7-N8-C9-N10 -159°; C9-N10-O11-P12 180°; N10-O11-P12-C13 84°	0.22
4	O5-C6-C7-N8 -45°; C6-C7-N8-C9 -134°; C7-N8-C9-N10 -29°; C9-N10-O11-P12 -179°; N10-O11-P12-C13 -53°	1.84
5	O5-C6-C7-N8 62°; C6-C7-N8-C9 53°; C7-N8-C9-N10 156°; C9-N10-O11-P12 177°; N10-O11-P12-C13 -83°	2.96

Cc1nnoc1/C=C(/CCO)c1ccccc1:

conformer	shape	relative energy (kcal/mol)
1	O5-C6-C7-C8 141°; C7-C8-C9-C10 116°; C8-C9-C10-O11 -62°; C9-C10-O11-H26 177°; C7-C8-C12-C13 130°	0.00
2	O5-C6-C7-C8 138°; C7-C8-C9-C10 113°; C8-C9-C10-O11 175°; C9-C10-O11-H26 68°; C7-C8-C12-C13 -49°	0.45
3	O5-C6-C7-C8 -140°; C7-C8-C9-C10 -111°; C8-C9-C10-O11 -180°; C9-C10-O11-H26 70°; C7-C8-C12-C13 49°	0.59
4	O5-C6-C7-C8 -141°; C7-C8-C9-C10 69°; C8-C9-C10-O11 64°; C9-C10-O11-H26 -177°; C7-C8-C12-C13 46°	0.62
5	O5-C6-C7-C8 10°; C7-C8-C9-C10 -105°; C8-C9-C10-O11 64°; C9-C10-O11-H26 -59°; C7-C8-C12-C13 57°	1.16

Cc1nnoc1/C=C(\CCO)c1ccccc1:

conformer	shape	relative energy (kcal/mol)
1	O5-C6-C7-C8 -12°; C7-C8-C9-C10 99°; C8-C9-C10-O11 -58°; C9-C10-O11-H26 -52°; C7-C8-C12-C13 136°	0.00
2	O5-C6-C7-C8 4°; C7-C8-C9-C10 72°; C8-C9-C10-O11 69°; C9-C10-O11-H26 -171°; C7-C8-C12-C13 37°	0.67
3	O5-C6-C7-C8 -9°; C7-C8-C9-C10 88°; C8-C9-C10-O11 180°; C9-C10-O11-H26 70°; C7-C8-C12-C13 139°	1.03
4	O5-C6-C7-C8 137°; C7-C8-C9-C10 127°; C8-C9-C10-O11 -53°; C9-C10-O11-H26 74°; C7-C8-C12-C13 140°	1.49
5	O5-C6-C7-C8 0°; C7-C8-C9-C10 108°; C8-C9-C10-O11 -63°; C9-C10-O11-H26 58°; C7-C8-C12-C13 139°	1.73

Cc1nnoc1N(CC(F)(F)F)B(O)O:

conformer	shape	relative energy (kcal/mol)
1	O5-C6-N7-C8 -164°; C6-N7-C8-C9 84°; N7-C8-C9-F10 179°; C6-N7-B13-O14 -4°; N7-B13-O14-H21 -5°	0.00
2	O5-C6-N7-C8 41°; C6-N7-C8-C9 95°; N7-C8-C9-F10 -56°; C6-N7-B13-O14 -172°; N7-B13-O14-H21 19°	2.23
3	O5-C6-N7-C8 48°; C6-N7-C8-C9 83°; N7-C8-C9-F10 59°; C6-N7-B13-O14 178°; N7-B13-O14-H21 180°	3.03
4	O5-C6-N7-C8 -42°; C6-N7-C8-C9 99°; N7-C8-C9-F10 -66°; C6-N7-B13-O14 -13°; N7-B13-O14-H21 178°	5.06

Cc1nnsc1/C(=N/O)OC(F)(F)F:

conformer	shape	relative energy (kcal/mol)
1	S5-C6-C7-N8 -159°; C7-N8-O9-H18 -179°; C6-C7-O10-C11 90°; C7-O10-C11-F12 53°	0.00
2	S5-C6-C7-N8 178°; C7-N8-O9-H18 -179°; C6-C7-O10-C11 -117°; C7-O10-C11-F12 -112°	0.09
3	S5-C6-C7-N8 167°; C7-N8-O9-H18 179°; C6-C7-O10-C11 -99°; C7-O10-C11-F12 -95°	0.55